**Effects of one substituent (calculated, isolated molecules, 298.15 K, machine-learned potential, ±0.03 eV)**

Bond dissociation enthalpy:

| substituent | molecule | product | bond dissociation enthalpy (eV) |
| --- | --- | --- | --- |
| hydroxy | CC(C)(C)c1cccc(S(=O)(=O)NCO)c1 | CC(C)(C)c1c[c]ccc1 + O=[S](=O)NCO | 3.803 |
| isopropyl | CC(C)CNS(=O)(=O)c1cccc(C(C)(C)C)c1 | CC(C)CN[S](=O)=O + CC(C)(C)c1c[c]ccc1 | 3.701 |
| methoxy | COCNS(=O)(=O)c1cccc(C(C)(C)C)c1 | COCN[S](=O)=O + CC(C)(C)c1c[c]ccc1 | 3.710 |
| methylthio | CSCNS(=O)(=O)c1cccc(C(C)(C)C)c1 | CSCN[S](=O)=O + CC(C)(C)c1c[c]ccc1 | 3.733 |
| ethyl | CCCNS(=O)(=O)c1cccc(C(C)(C)C)c1 | CCCN[S](=O)=O + CC(C)(C)c1c[c]ccc1 | 3.717 |

| substituent | molecule | product | bond dissociation enthalpy (eV) |
| --- | --- | --- | --- |
| hydroxymethyl | OCCOCC1CC1 | [CH2]CO + [O]CC1CC1 | 3.776 |
| 4-methylphenyl | Cc1ccc(COCC2CC2)cc1 | [CH2]c1ccc(C)cc1 + [O]CC1CC1 | 3.148 |
| dimethylamino | CN(C)COCC1CC1 | [CH2]N(C)C + [O]CC1CC1 | 3.501 |
| bromo | BrCOCC1CC1 | [CH2]Br + [O]CC1CC1 | 3.785 |
| acetyl | CC(=O)COCC1CC1 | [CH2]C(C)=O + [O]CC1CC1 | 3.392 |

Deprotonation enthalpy:

| substituent | molecule | product | deprotonation enthalpy (eV) |
| --- | --- | --- | --- |
| dimethylamino | CN(C)COC(=O)C(O)c1ccccc1 | CN(C)COC(=O)C([O-])c1ccccc1 | 15.641 |
| methyl | CCOC(=O)C(O)c1ccccc1 | CCOC(=O)C([O-])c1ccccc1 | 15.758 |
| H | COC(=O)C(O)c1ccccc1 | COC(=O)C([O-])c1ccccc1 | 15.681 |
| hydroxymethyl | O=C(OCCO)C(O)c1ccccc1 | O=C(OCCO)C([O-])c1ccccc1 | 15.638 |
| cyano | N#CCOC(=O)C(O)c1ccccc1 | N#CCOC(=O)C([O-])c1ccccc1 | 15.347 |